Conformers (calculated, gas phase, atoms numbered as in the SMILES, hydrogens last, ±0.004 eV)

COc1cc(-c2ccc(C#N)cc2)n[nH]1

conformer,shape,relative energy (eV)
1,C1-O2-C3-C4 0°; C4-C5-C6-C7 1°,0.000
2,C1-O2-C3-C4 -180°; C4-C5-C6-C7 -180°,0.133

COc1cc(B(O)O)[nH]n1

conformer,shape,relative energy (eV)
1,C1-O2-C3-C4 -179°; C4-C5-B6-O7 0°; C5-B6-O7-H15 0°; C5-B6-O8-H16 180°,0.000
2,C1-O2-C3-C4 -1°; C4-C5-B6-O7 -2°; C5-B6-O7-H15 -1°; C5-B6-O8-H16 180°,0.113
3,C1-O2-C3-C4 -179°; C4-C5-B6-O7 0°; C5-B6-O7-H15 180°; C5-B6-O8-H16 -180°,0.130

COc1cc(C(=O)O)n[nH]1

conformer,shape,relative energy (eV)
1,C1-O2-C3-C4 1°; C4-C5-C6-O7 0°; C5-C6-O8-H15 0°; hydrogen bond O8-H···N9 2.09 Å,0.000
2,C1-O2-C3-C4 0°; C4-C5-C6-O7 0°; C5-C6-O8-H15 -180°,0.058
3,C1-O2-C3-C4 0°; C4-C5-C6-O7 -180°; C5-C6-O8-H15 180°,0.103
4,C1-O2-C3-C4 -180°; C4-C5-C6-O7 0°; C5-C6-O8-H15 0°; hydrogen bond O8-H···N9 2.09 Å,0.159
5,C1-O2-C3-C4 180°; C4-C5-C6-O7 0°; C5-C6-O8-H15 -180°,0.212